Electron affinities of radicals, calculated (gas phase, 298.15 K, from a machine-learned potential, ±2 kJ/mol):

{"radical": "CC[CH]C(=O)C=CCC", "anion": "CCC=CC(=O)[CH-]CC", "electron_affinity_kj_per_mol": 177.8}
{"radical": "[CH2]C(=O)OCC=CCO", "anion": "[CH2-]C(=O)OCC=CCO", "electron_affinity_kj_per_mol": 208.0}
{"radical": "CC(=O)OCC=CC[O]", "anion": "CC(=O)OCC=CC[O-]", "electron_affinity_kj_per_mol": 212.6}